Tautomeric equilibria, calculated (isolated molecules, 298.15 K, from a machine-learned potential, ±0.5 kcal/mol)

tautomer A: tautomer B, ΔH (A to B) (kcal/mol), ΔG (A to B) (kcal/mol)
- CC(=O)Nc1coc(NC(C)=O)n1: CC(O)=Nc1coc(N=C(C)O)n1, 13.8, 14.8
- CC(=O)Nc1coc(NC(C)=O)n1: C=C(O)Nc1coc(N=C(C)O)n1, 27.5, 28.4
- CC(=O)Nc1coc(NC(C)=O)n1: C=C(O)N=c1[nH]c(NC(C)=O)co1, 33.1, 33.3
- CC(=O)Nc1coc(NC(C)=O)n1: C=C(O)Nc1nc(NC(C)=O)co1, 19.5, 19.7
- CC(=O)Nc1coc(O)n1: CC(O)=Nc1coc(=O)[nH]1, 3.1, 3.7
- CC(=O)Nc1coc(O)n1: C=C(O)Nc1coc(=O)[nH]1, 18.6, 18.6
- CC(=O)Nc1coc(O)n1: CC(O)=Nc1coc(O)n1, 7.3, 8.1
- CC(=O)Nc1coc(O)n1: CC(=O)Nc1coc(=O)[nH]1, -5.7, -6.0